## Calculated vibrations (isolated molecules, harmonic)

### Sc1nc2ccccc2[nH]1, C7H6N2S

Frequencies (harmonic, cm-1): 110, 159, 205, 250, 307, 399, 403, 432, 462, 587, 604, 628, 687, 752, 773, 822, 860, 894, 925, 945, 983, 986, 1029, 1132, 1166, 1186, 1246, 1293, 1322, 1378, 1442, 1484, 1516, 1533, 1637, 1670, 2725, 3186, 3196, 3207, 3214, 3677
Zero-point energy: 73.5 kcal/mol
Entropy at 298.15 K (vibrations below 60 cm^-1 counted as 60): 370.8 J/(mol K)
Rotational constants (GHz): 3.909, 0.709, 0.600

### c1cc2nc(C3CC3)[nH]c2cc1C1CC1, C13H14N2

Frequencies (harmonic, cm-1): 25, 48, 97, 114, 138, 190, 242, 260, 265, 368, 382, 420, 447, 449, 465, 552, 603, 644, 683, 734, 734, 772, 795, 796, 827, 827, 833, 844, 855, 910, 918, 921, 929, 963, 971, 1007, 1050, 1058, 1064, 1073, 1093, 1115, 1120, 1132, 1150, 1167, 1195, 1206, 1214, 1226, 1237, 1253, 1307, 1317, 1354, 1374, 1419, 1463, 1467, 1475, 1492, 1510, 1518, 1541, 1596, 1630, 1680, 3144, 3147, 3151, 3153, 3165, 3176, 3178, 3178, 3206, 3230, 3243, 3245, 3257, 3677
Zero-point energy: 152.5 kcal/mol
Entropy at 298.15 K (vibrations below 60 cm^-1 counted as 60): 462.3 J/(mol K)
Rotational constants (GHz): 2.577, 0.264, 0.249